Electron affinities of radicals, calculated (gas phase, 298.15 K, ±0.6 kcal/mol):

radical	anion	electron affinity (kcal/mol)
[NH]Cc1cccc(C=CC(F)F)c1	[NH-]Cc1cccc(C=CC(F)F)c1	29.7